Reaction energies (calculated, isolated molecules, 298.15 K, machine-learned potential, ±3 kJ/mol)

| reaction | type | reaction enthalpy (kJ/mol) | Gibbs energy of reaction (kJ/mol) | log10 K |
| --- | --- | --- | --- | --- |
| NC(=O)C1CCCC(c2ccccc2)N1 + water (O) ⇌ ammonia (N) + O=C(O)C1CCCC(c2ccccc2)N1 | hydrolysis of the C(=O)-N bond | 12.8 | 13.3 | -2.3 |
| NC(=O)C1CCCC(c2ccccc2)N1 + chlorine (ClCl) ⇌ NC(=O)C1CCCC(c2ccccc2Cl)N1 + hydrogen chloride (Cl) | chlorination of the aromatic ring | -122.2 | -118.6 | 20.8 |
| NC(=O)C1CCCC(c2ccccc2)N1 + chlorine (ClCl) ⇌ NC(=O)C1CCCC(c2ccc(Cl)cc2)N1 + hydrogen chloride (Cl) | chlorination of the aromatic ring | -123.0 | -120.4 | 21.1 |
| NC(=O)C1CCCC(c2ccccc2)N1 + chlorine (ClCl) ⇌ NC(=O)C1NC(c2ccccc2)CCC1Cl + hydrogen chloride (Cl) | chlorination of a saturated carbon | -127.0 | -122.4 | 21.4 |
| NC(=O)C1CCCCN1 + water (O) ⇌ ammonia (N) + O=C(O)C1CCCCN1 | hydrolysis of the C(=O)-N bond | 12.2 | 14.3 | -2.5 |
| NC(=O)C1CCCCN1 + chlorine (ClCl) ⇌ NC(=O)C1CC(Cl)CCN1 + hydrogen chloride (Cl) | chlorination of a saturated carbon | -131.4 | -129.3 | 22.7 |
| NC(=O)C1CCCCN1 + methane (C) ⇌ CC1CCCCN1 + formamide (NC=O) | exchange of groups with methane | 37.4 | 27.5 | -4.8 |
| NC(=O)C1CCCCN1 + chlorine (ClCl) ⇌ NC(=O)C1(Cl)CCCCN1 + hydrogen chloride (Cl) | chlorination of a saturated carbon | -134.5 | -130.7 | 22.9 |
| NC1CCCC(C=O)N1 + methanol (CO) ⇌ COC(O)C1CCCC(N)N1 | addition of methanol to the carbonyl group | -43.8 | 12.5 | -2.2 |
| NC1CCCC(C=O)N1 + methane (C) ⇌ formaldehyde (C=O) + CC1CCCC(N)N1 | exchange of groups with methane | 36.9 | 32.0 | -5.6 |
| NC1CCCC(C=O)N1 + hydrogen cyanide (C#N) ⇌ N#CC(O)C1CCCC(N)N1 | addition of hydrogen cyanide to the carbonyl group | -70.0 | -23.0 | 4.0 |
| NC1CCCC(C=O)N1 + hydrogen ([H][H]) ⇌ NC1CCCC(CO)N1 | hydrogenation of the C=O bond | -81.7 | -44.2 | 7.7 |
| NC1CCCC(F)N1 + chlorine (ClCl) ⇌ NC1CC(Cl)CC(F)N1 + hydrogen chloride (Cl) | chlorination of a saturated carbon | -146.9 | -144.6 | 25.3 |
| NC1CCCC(F)N1 + chlorine (ClCl) ⇌ NC1CCC(Cl)C(F)N1 + hydrogen chloride (Cl) | chlorination of a saturated carbon | -127.2 | -124.5 | 21.8 |
| NC1CCCC(N)N1 + chlorine (ClCl) ⇌ NC1CCC(Cl)C(N)N1 + hydrogen chloride (Cl) | chlorination of a saturated carbon | -136.3 | -133.6 | 23.4 |
| NC1CCCC(N)N1 + chlorine (ClCl) ⇌ NC1CC(Cl)CC(N)N1 + hydrogen chloride (Cl) | chlorination of a saturated carbon | -131.1 | -128.4 | 22.5 |
| NC1CCCC([N+](=O)[O-])N1 + 3 hydrogen ([H][H]) ⇌ NC1CCCC(N)N1 + 2 water (O) | reduction of the nitro group with hydrogen | -427.8 | -414.1 | 72.5 |
| NC1CCCC([N+](=O)[O-])N1 + chlorine (ClCl) ⇌ NC1CCCC(Cl)([N+](=O)[O-])N1 + hydrogen chloride (Cl) | chlorination of a saturated carbon | -119.0 | -115.9 | 20.3 |
| NC1CCCC([N+](=O)[O-])N1 + chlorine (ClCl) ⇌ NC1(Cl)CCCC([N+](=O)[O-])N1 + hydrogen chloride (Cl) | chlorination of a saturated carbon | -141.8 | -139.3 | 24.4 |